Relaxed molecules, calculated positions (Å). Atoms in the order of the SMILES, hydrogens last

CC(C)CC(=O)/C=C/N(C)C

28
CC(C)CC(=O)/C=C/N(C)C
C -1.644 -2.457 -1.803
C -0.187 -2.120 -2.092
C 0.093 -2.181 -3.588
C 0.172 -0.746 -1.545
C 0.189 -0.652 -0.030
O 0.195 -1.657 0.667
C 0.229 0.702 0.522
C 0.288 0.859 1.866
N 0.265 2.019 2.559
C 0.695 2.039 3.940
C 0.305 3.271 1.843
H -1.900 -3.441 -2.197
H -1.842 -2.456 -0.733
H -2.303 -1.726 -2.279
H 0.441 -2.852 -1.581
H -0.511 -1.446 -4.124
H 1.141 -1.975 -3.806
H -0.149 -3.165 -3.990
H 1.170 -0.448 -1.887
H -0.515 0.011 -1.937
H 0.212 1.540 -0.160
H 0.332 -0.042 2.469
H 0.558 1.051 4.372
H 0.095 2.753 4.503
H 1.748 2.317 4.034
H 1.278 3.438 1.371
H -0.461 3.279 1.070
H 0.106 4.084 2.537

C/C=C/OS(=O)(=O)O

14
C/C=C/OS(=O)(=O)O
C -0.166 -1.961 1.699
C -0.059 -0.530 1.284
C 0.387 -0.165 0.093
O 0.518 1.201 -0.195
S 0.423 1.645 -1.703
O 1.097 0.710 -2.517
O 0.717 3.026 -1.696
O -1.108 1.443 -2.014
H 0.467 -2.161 2.564
H 0.135 -2.629 0.895
H -1.189 -2.204 1.984
H -0.342 0.241 1.989
H 0.712 -0.826 -0.696
H -1.593 2.211 -1.687

COC(=O)[C@H](O)COP(=O)(O)O

21
COC(=O)[C@H](O)COP(=O)(O)O
C -2.377 -0.983 0.979
O -1.164 -0.403 1.494
C -0.048 -0.850 0.937
O 0.002 -1.775 0.158
C 1.151 -0.014 1.337
O 1.038 0.533 2.627
C 1.338 1.121 0.326
O 1.589 0.615 -0.984
P 0.398 0.399 -2.009
O -0.894 0.813 -1.465
O 0.843 1.152 -3.318
O 0.572 -1.081 -2.480
H -2.377 -2.055 1.153
H -2.441 -0.768 -0.084
H -3.179 -0.504 1.525
H 2.024 -0.663 1.319
H 0.121 0.794 2.754
H 2.212 1.694 0.622
H 0.457 1.761 0.325
H 0.256 1.891 -3.496
H 0.479 -1.678 -1.721

CC(=O)OC[C@H](O)CO

19
CC(=O)OC[C@H](O)CO
C -2.768 0.008 1.083
C -1.597 -0.223 0.178
O -1.258 -1.302 -0.250
O -0.963 0.925 -0.093
C 0.152 0.855 -1.001
C 1.480 0.724 -0.270
O 2.503 0.772 -1.247
C 1.605 -0.551 0.544
O 1.576 -1.685 -0.302
H -2.415 0.397 2.036
H -3.429 0.754 0.647
H -3.296 -0.925 1.236
H 0.012 0.024 -1.690
H 0.139 1.791 -1.552
H 1.615 1.585 0.386
H 2.594 -0.130 -1.573
H 2.575 -0.549 1.039
H 0.830 -0.603 1.312
H 0.645 -1.865 -0.486

C=C(/C=C/C(C)C)c1ccc(C#N)cc1

30
C=C(/C=C/C(C)C)c1ccc(C#N)cc1
C -2.849 -0.960 -0.200
C -1.572 -0.559 -0.073
C -0.630 -0.736 -1.181
C 0.695 -0.558 -1.115
C 1.668 -0.739 -2.244
C 1.035 -1.252 -3.528
C 2.407 0.577 -2.493
C -1.121 0.057 1.198
C -1.364 -0.585 2.414
C -0.982 -0.005 3.616
C -0.347 1.236 3.611
C 0.057 1.838 4.850
N 0.381 2.317 5.853
C -0.098 1.891 2.402
C -0.480 1.300 1.209
H -3.197 -1.417 -1.115
H -3.562 -0.828 0.600
H -1.079 -1.069 -2.110
H 1.134 -0.239 -0.174
H 2.410 -1.473 -1.910
H 1.799 -1.389 -4.293
H 0.305 -0.539 -3.913
H 0.533 -2.207 -3.377
H 2.878 0.946 -1.581
H 3.183 0.448 -3.247
H 1.711 1.339 -2.845
H -1.844 -1.553 2.412
H -1.167 -0.507 4.554
H 0.388 2.856 2.407
H -0.293 1.809 0.275

C=CC[C@H](O)CC(=O)CCC

27
C=CC[C@H](O)CC(=O)CCC
C -0.978 -2.148 3.367
C -1.846 -1.396 2.691
C -2.313 -1.681 1.299
C -1.933 -0.587 0.312
O -2.599 -0.882 -0.902
C -0.430 -0.512 0.102
C -0.011 0.582 -0.853
O -0.825 1.207 -1.504
C 1.469 0.851 -0.963
C 1.834 1.902 -1.996
C 3.338 2.120 -2.070
H -0.676 -1.899 4.374
H -0.555 -3.042 2.926
H -2.252 -0.507 3.165
H -3.401 -1.762 1.280
H -1.907 -2.633 0.949
H -2.281 0.378 0.700
H -2.392 -0.153 -1.497
H 0.089 -0.370 1.053
H -0.075 -1.464 -0.305
H 1.825 1.142 0.031
H 1.965 -0.100 -1.178
H 1.446 1.596 -2.969
H 1.327 2.835 -1.749
H 3.853 1.204 -2.359
H 3.589 2.887 -2.801
H 3.736 2.435 -1.106